# Conformers of CP(C)C[C@@](O)(C#N)Cc1ccccc1, computed (isolated molecules, atoms numbered as in the SMILES, hydrogens last, machine-learned potential, ±0.1 kcal/mol)

conformer: shape | relative energy (kcal/mol)
- 1: C1-P2-C4-C5 -98°; P2-C4-C5-O6 -57°; C4-C5-O6-H24 49°; C4-C5-C9-C10 -58°; C5-C9-C10-C11 96° | 0.00
- 2: C1-P2-C4-C5 -97°; P2-C4-C5-O6 -57°; C4-C5-O6-H24 49°; C4-C5-C9-C10 -55°; C5-C9-C10-C11 99° | 0.04
- 3: C1-P2-C4-C5 95°; P2-C4-C5-O6 -177°; C4-C5-O6-H24 -172°; C4-C5-C9-C10 173°; C5-C9-C10-C11 87° | 0.54
- 4: C1-P2-C4-C5 -92°; P2-C4-C5-O6 58°; C4-C5-O6-H24 -179°; C4-C5-C9-C10 -56°; C5-C9-C10-C11 -82° | 1.09
- 5: C1-P2-C4-C5 -170°; P2-C4-C5-O6 -56°; C4-C5-O6-H24 -174°; C4-C5-C9-C10 174°; C5-C9-C10-C11 -91° | 1.20